## Isomers (calculated, gas phase, 298.15 K)

### C13H19N3OS2 (±1.2 kJ/mol)

| isomer | enthalpy above the lowest of these (kJ/mol) |
| --- | --- |
| O=C(N[C@]12CCSCN[C@@H]1CCSC2)c1cc[nH]c1 | 0.0 |
| O=C(N[C@]12CCSCN[C@H]1CCSC2)c1cc[nH]c1 | 6.8 |

### C11H12N2O2 (±3 kJ/mol)

| isomer | enthalpy above the lowest of these (kJ/mol) |
| --- | --- |
| CN(C)c1cc2cccc(C(=O)O)c2[nH]1 | 0.0 |
| C=Cc1cccc(NC(=O)CC(N)=O)c1 | 0.7 |
| CN(C)c1cccc2cc(C(=O)O)[nH]c12 | 19.4 |
| CC(=O)Oc1cc2cccc(CN)c2[nH]1 | 26.7 |
| CC(C)c1cccc2cc([N+](=O)[O-])[nH]c12 | 292.1 |

### C9H10BFO3 (±1 kJ/mol)

| isomer | enthalpy above the lowest of these (kJ/mol) |
| --- | --- |
| OB(O)/C=C(\O)Cc1ccc(F)cc1 | 0.0 |
| OB(O)/C=C(/O)Cc1ccc(F)cc1 | 17.0 |